Relaxed molecules, computed positions (Å). Atoms in no particular order

atom x y z
O1 -0.603 -0.967 -2.842
H2 -1.579 0.877 1.564
H3 2.015 2.238 1.647
C4 -0.001 -0.244 -0.718
C5 -0.306 -1.158 -4.229
C6 1.010 1.935 1.993
C7 -1.121 -0.357 3.310
O8 1.440 -0.057 -2.618
O9 0.324 2.685 2.637
C10 0.851 0.321 0.137
H11 1.811 0.650 -0.251
H12 0.551 -1.817 -4.342
C13 0.591 0.530 1.600
H14 -0.968 -0.622 -0.419
H15 1.262 -0.143 2.150
H16 -0.086 -0.205 -4.702
C17 -0.821 0.249 2.020
C18 0.386 -0.395 -2.138
H19 -0.306 -0.609 3.977
H20 -1.194 -1.607 -4.658
H21 -2.078 -0.169 3.775
O22 -1.175 -1.132 2.106

Bonds of each atom but hydrogen, with their lengths:
O1: C5 1.431, C18 1.342
C4: C10 1.333, H14 1.080, C18 1.480
C5: O1 1.431, H12 1.087, H16 1.086, H20 1.084
C6: H3 1.105, O9 1.203, C13 1.518
C7: C17 1.456, H19 1.083, H21 1.080, O22 1.433
O8: C18 1.206
O9: C6 1.203
C10: C4 1.333, H11 1.086, C13 1.501
C13: C6 1.518, C10 1.501, H15 1.098, C17 1.500
C17: H2 1.085, C7 1.456, C13 1.500, O22 1.428
C18: O1 1.342, C4 1.480, O8 1.206
O22: C7 1.433, C17 1.428

Double bonds: C4=C10, C6=O9, O8=C18

C13 [C@@H]: H15, C6, C17 clockwise seen from C10
C4=C10 E: C18 and C13 on opposite sides

SMILES: COC(=O)/C=C/[C@@H](C=O)[C@@H]1CO1

Atoms in the order of the SMILES: C5, O1, C18, O8, C4, C10, C13, C6, O9, C17, C7, O22


atom x y z
C1 -1.623 0.008 -0.318
C2 -1.009 2.193 1.323
C3 0.277 -1.991 -0.759
C4 -2.284 2.093 0.727
H5 0.917 1.331 1.559
C6 1.975 -0.886 0.698
H7 1.004 -2.772 -0.937
C8 -0.989 -2.072 -1.376
C9 -0.061 1.223 1.111
C10 -2.581 1.024 -0.077
H11 -2.899 -1.147 -1.619
O12 3.240 1.166 0.530
H13 3.787 0.452 -1.554
C14 -1.922 -1.094 -1.156
O15 3.241 -0.259 -1.197
C16 0.608 -0.938 0.058
H17 -0.776 3.043 1.948
C18 2.876 0.129 0.040
H19 -3.554 0.940 -0.543
C20 -0.343 0.099 0.292
H21 -3.022 2.862 0.905
H22 1.910 -0.628 1.753
H23 2.446 -1.864 0.606
H24 -1.218 -2.912 -2.016

Bonds of each atom but hydrogen, with their lengths:
C1: C10 1.417, C14 1.416, C20 1.421
C2: C4 1.411, C9 1.373, H17 1.080
C3: H7 1.082, C8 1.411, C16 1.373
C4: C2 1.411, C10 1.370, H21 1.081
C6: C16 1.510, C18 1.508, H22 1.088, H23 1.089
C8: C3 1.411, C14 1.369, H24 1.081
C9: C2 1.373, H5 1.081, C20 1.419
C10: C1 1.417, C4 1.370, H19 1.082
O12: C18 1.203
C14: C1 1.416, C8 1.369, H11 1.082
O15: H13 0.965, C18 1.347
C16: C3 1.373, C6 1.510, C20 1.426
C18: C6 1.508, O12 1.203, O15 1.347
C20: C1 1.421, C9 1.419, C16 1.426

Double bond: O12=C18
Aromatic bonds: C1:C10, C1:C14, C1:C20, C2:C4, C2:C9, C3:C8, C3:C16, C4:C10, C8:C14, C9:C20, C16:C20

SMILES: O=C(O)Cc1cccc2ccccc12

Atoms in the order of the SMILES: O12, C18, O15, C6, C16, C3, C8, C14, C1, C10, C4, C2, C9, C20